Reaction enthalpies from bond strengths (computed, isolated molecules, 298.15 K, bond dissociation enthalpies in kJ/mol, machine-learned potential, ±2 kJ/mol)

COC(=O)CC(=O)Oc1ccccc1 + O -> COO + O=CCC(=O)Oc1ccccc1
Broken: O-C in COC(=O)CC(=O)Oc1ccccc1 421.3, O-H in O 496.4
Formed: O-O in COO 184.3, C-H in O=CCC(=O)Oc1ccccc1 375.4
ΔH = 917.7 - 559.7 = 358.0 kJ/mol

C#Cc1ccnc([N+](=O)[O-])c1 + OO -> C#Cc1cc(O)nc([N+](=O)[O-])c1 + O
Broken: C-H in C#Cc1ccnc([N+](=O)[O-])c1 457.1, O-O in OO 209.5
Formed: C-O in C#Cc1cc(O)nc([N+](=O)[O-])c1 487.7, H-O in O 496.4
ΔH = 666.6 - 984.1 = -317.5 kJ/mol

N#Cc1ccc2c(O)c[nH]c2c1 + S -> N#Cc1ccc2c(S)c[nH]c2c1 + O
Broken: C-O in N#Cc1ccc2c(O)c[nH]c2c1 472.8, S-H in S 380.5
Formed: C-S in N#Cc1ccc2c(S)c[nH]c2c1 399.2, O-H in O 496.4
ΔH = 853.3 - 895.6 = -42.3 kJ/mol

NC(=O)c1cccc(CCCc2ccccc2)c1 + Br -> NBr + O=Cc1cccc(CCCc2ccccc2)c1
Broken: N-C in NC(=O)c1cccc(CCCc2ccccc2)c1 413.6, Br-H in Br 364.7
Formed: N-Br in NBr 217.8, C-H in O=Cc1cccc(CCCc2ccccc2)c1 380.5
ΔH = 778.3 - 598.3 = 180.0 kJ/mol